Bond dissociation enthalpy by substituent (calculated, isolated molecules, 298.15 K, ±0.02 eV)

| substituent | molecule | product | bond dissociation enthalpy (eV) |
| --- | --- | --- | --- |
| nitro | CC(=O)Nc1ccccc1[N+](=O)[O-] | CC(=O)Nc1[c]cccc1[N+](=O)[O-] + [H] | 4.879 |
| carboxy | CC(=O)Nc1ccccc1C(=O)O | CC(=O)Nc1[c]cccc1C(=O)O + [H] | 4.893 |
| H | CC(=O)Nc1ccccc1 | CC(=O)Nc1[c]cccc1 + [H] | 4.895 |
| vinyl | C=Cc1ccccc1NC(C)=O | C=Cc1ccc[c]c1NC(C)=O + [H] | 4.896 |
| methyl | CC(=O)Nc1ccccc1C | CC(=O)Nc1[c]cccc1C + [H] | 4.899 |
| benzyl | CC(=O)Nc1ccccc1Cc1ccccc1 | CC(=O)Nc1[c]cccc1Cc1ccccc1 + [H] | 4.904 |
| phenyl | CC(=O)Nc1ccccc1-c1ccccc1 | CC(=O)Nc1[c]cccc1-c1ccccc1 + [H] | 4.907 |
| aminomethyl | CC(=O)Nc1ccccc1CN | CC(=O)Nc1[c]cccc1CN + [H] | 4.907 |